Relaxed molecules: calculated positions (Å); atoms in the order of the SMILES, hydrogens last

atom	x (Å)	y (Å)	z (Å)
C1	-2.762	1.688	2.529
C2	-2.095	0.808	1.772
C3	-0.688	0.951	1.454
C4	0.005	0.097	0.680
C5	-0.644	-1.156	0.155
O6	-0.681	-2.164	0.848
N7	-1.149	-1.104	-1.104
C8	-1.714	-2.302	-1.689
C9	-1.046	0.041	-1.981
C10	1.435	0.263	0.367
C11	2.049	1.517	0.335
C12	3.400	1.603	0.033
N13	4.173	0.548	-0.243
C14	3.579	-0.647	-0.218
C15	2.235	-0.841	0.071
H16	-2.266	2.557	2.943
H17	-3.809	1.556	2.754
H18	-2.610	-0.062	1.381
H19	-0.174	1.799	1.893
H20	-1.077	-2.666	-2.498
H21	-1.792	-3.062	-0.921
H22	-2.700	-2.083	-2.098
H23	-0.653	0.898	-1.445
H24	-2.031	0.297	-2.372
H25	-0.389	-0.182	-2.824
H26	1.482	2.420	0.520
H27	3.887	2.569	0.000
H28	4.213	-1.496	-0.437
H29	1.821	-1.840	0.092

Bonds of each atom but hydrogen, with their lengths:
C1: C2 1.339, H16 1.083, H17 1.079
C2: C1 1.339, C3 1.450, H18 1.084
C3: C2 1.450, C4 1.345, H19 1.084
C4: C3 1.345, C5 1.506, C10 1.473
C5: C4 1.506, O6 1.224, N7 1.358
O6: C5 1.224
N7: C5 1.358, C8 1.448, C9 1.446
C8: N7 1.448, H20 1.092, H21 1.083, H22 1.090
C9: N7 1.446, H23 1.085, H24 1.090, H25 1.092
C10: C4 1.473, C11 1.397, C15 1.395
C11: C10 1.397, C12 1.387, H26 1.082
C12: C11 1.387, N13 1.337, H27 1.082
N13: C12 1.337, C14 1.335
C14: N13 1.335, C15 1.388, H28 1.082
C15: C10 1.395, C14 1.388, H29 1.082

Double bonds: C1=C2, C3=C4, C5=O6
Aromatic bonds: C10:C11, C10:C15, C11:C12, C12:N13, N13:C14, C14:C15

SMILES: C=C/C=C(\C(=O)N(C)C)c1ccncc1

---

atom	x (Å)	y (Å)	z (Å)
C1	1.960	1.715	-0.455
S2	0.338	2.326	0.040
C3	-0.620	0.779	0.067
C4	-0.702	0.377	-1.382
O5	-0.093	-0.556	-1.856
C6	-0.048	-0.295	0.980
C7	-1.047	-1.424	1.172
N8	-0.901	-2.476	0.327
O9	-1.908	-1.373	2.030
H10	2.417	1.125	0.335
H11	1.903	1.135	-1.374
H12	2.566	2.601	-0.631
H13	-1.607	1.097	0.409
H14	-1.307	1.043	-2.017
H15	0.139	0.139	1.960
H16	0.885	-0.671	0.566
H17	-0.350	-2.364	-0.506
H18	-1.622	-3.176	0.338

Bonds of each atom but hydrogen, with their lengths:
C1: S2 1.803, H10 1.087, H11 1.088, H12 1.088
S2: C1 1.803, C3 1.820
C3: S2 1.820, C4 1.506, C6 1.521, H13 1.092
C4: C3 1.506, O5 1.211, H14 1.101
O5: C4 1.211
C6: C3 1.521, C7 1.520, H15 1.088, H16 1.088
C7: C6 1.520, N8 1.357, O9 1.217
N8: C7 1.357, H17 1.005, H18 1.005
O9: C7 1.217

Double bonds: C4=O5, C7=O9

SMILES: CS[C@@H](C=O)CC(N)=O

---

atom	x (Å)	y (Å)	z (Å)
C1	1.207	-1.353	1.381
S2	1.444	-1.746	-0.355
O3	0.195	-2.380	-0.847
C4	1.476	0.008	-1.005
O5	2.670	0.588	-0.613
C6	0.289	0.793	-0.498
O7	0.487	1.679	0.308
C8	-1.077	0.413	-0.991
C9	-2.187	1.060	-0.167
C10	-2.193	0.542	1.202
N11	-2.165	0.098	2.269
H12	1.312	-2.292	1.918
H13	1.985	-0.659	1.693
H14	0.213	-0.941	1.551
H15	1.429	-0.137	-2.086
H16	2.422	1.289	0.010
H17	-1.151	0.729	-2.034
H18	-1.145	-0.679	-0.994
H19	-2.054	2.138	-0.123
H20	-3.154	0.851	-0.619

Bonds of each atom but hydrogen, with their lengths:
C1: S2 1.796, H12 1.087, H13 1.088, H14 1.089
S2: C1 1.796, O3 1.485, C4 1.871
O3: S2 1.485
C4: S2 1.871, O5 1.384, C6 1.511, H15 1.092
O5: C4 1.384, H16 0.970
C6: C4 1.511, O7 1.214, C8 1.501
O7: C6 1.214
C8: C6 1.501, C9 1.526, H17 1.092, H18 1.094
C9: C8 1.526, C10 1.464, H19 1.087, H20 1.088
C10: C9 1.464, N11 1.156
N11: C10 1.156

Double bonds: S2=O3, C6=O7
Triple bond: C10#N11

SMILES: C[S@@](=O)[C@H](O)C(=O)CCC#N

---

atom	x (Å)	y (Å)	z (Å)
N1	0.582	0.144	-3.978
C2	0.390	-0.017	-2.606
C3	-0.847	-0.423	-2.103
C4	-1.055	-0.526	-0.735
C5	-0.034	-0.230	0.165
C6	-0.263	-0.282	1.659
O7	-1.309	-1.176	1.906
O8	0.906	-0.678	2.350
C9	-0.587	1.115	2.190
S10	-1.075	1.117	3.934
C11	1.200	0.178	-0.338
C12	1.413	0.284	-1.704
H13	-0.025	-0.416	-4.551
H14	1.541	0.068	-4.276
H15	-1.651	-0.658	-2.789
H16	-2.014	-0.849	-0.358
H17	-1.579	-1.026	2.822
H18	1.106	-1.573	2.062
H19	0.266	1.771	2.033
H20	-1.438	1.511	1.641
H21	0.091	0.660	4.403
H22	2.004	0.407	0.348
H23	2.378	0.604	-2.078

Bonds of each atom but hydrogen, with their lengths:
N1: C2 1.395, H13 1.005, H14 1.007
C2: N1 1.395, C3 1.396, C12 1.397
C3: C2 1.396, C4 1.388, H15 1.083
C4: C3 1.388, C5 1.393, H16 1.080
C5: C4 1.393, C6 1.512, C11 1.394
C6: C5 1.512, O7 1.398, O8 1.415, C9 1.529
O7: C6 1.398, H17 0.967
O8: C6 1.415, H18 0.961
C9: C6 1.529, S10 1.811, H19 1.087, H20 1.087
S10: C9 1.811, H21 1.337
C11: C5 1.394, C12 1.387, H22 1.081
C12: C2 1.397, C11 1.387, H23 1.083

Aromatic bonds: C2:C3, C2:C12, C3:C4, C4:C5, C5:C11, C11:C12

SMILES: Nc1ccc(C(O)(O)CS)cc1

---

atom	x (Å)	y (Å)	z (Å)
C1	-1.395	-1.250	1.211
C2	-0.650	-1.378	-0.112
C3	-0.275	-0.035	-0.668
N4	0.804	0.087	-1.664
C5	1.005	0.587	-0.290
C6	1.141	2.072	-0.198
Cl7	0.666	2.637	1.434
H8	-1.671	-2.227	1.604
H9	-2.308	-0.668	1.086
H10	-0.778	-0.742	1.953
H11	-1.266	-1.913	-0.839
H12	0.260	-1.968	0.026
H13	-1.105	0.635	-0.867
H14	1.269	-0.808	-1.764
H15	1.651	0.016	0.367
H16	2.164	2.398	-0.359
H17	0.488	2.557	-0.917

Bonds of each atom but hydrogen, with their lengths:
C1: C2 1.524, H8 1.089, H9 1.090, H10 1.091
C2: C1 1.524, C3 1.501, H11 1.093, H12 1.093
C3: C2 1.501, N4 1.473, C5 1.472, H13 1.085
N4: C3 1.473, C5 1.476, H14 1.014
C5: C3 1.472, N4 1.476, C6 1.494, H15 1.084
C6: C5 1.494, Cl7 1.791, H16 1.086, H17 1.086
Cl7: C6 1.791

SMILES: CC[C@@H]1N[C@H]1CCl

---

atom	x (Å)	y (Å)	z (Å)
C1	3.736	-1.128	0.299
C2	2.531	-1.450	0.758
C3	1.256	-0.866	0.242
O4	0.534	-0.237	1.338
C5	-0.166	-1.063	2.123
O6	-0.162	-2.264	2.031
C7	-0.979	-0.291	3.128
C8	-2.292	0.130	2.518
O9	-2.671	-0.148	1.413
O10	-3.012	0.863	3.385
O11	1.523	0.121	-0.680
C12	0.513	0.509	-1.534
C13	0.921	1.287	-2.613
C14	-0.016	1.734	-3.530
C15	-1.362	1.408	-3.376
C16	-1.756	0.637	-2.292
C17	-0.826	0.183	-1.358
H18	4.620	-1.592	0.711
H19	3.860	-0.403	-0.491
H20	2.401	-2.185	1.541
H21	0.603	-1.638	-0.169
H22	-0.449	0.598	3.463
H23	-1.185	-0.924	3.987
H24	-3.837	1.088	2.936
H25	1.970	1.527	-2.716
H26	0.305	2.337	-4.368
H27	-2.093	1.757	-4.091
H28	-2.797	0.388	-2.150
H29	-1.170	-0.381	-0.506

Bonds of each atom but hydrogen, with their lengths:
C1: C2 1.329, H18 1.080, H19 1.079
C2: C1 1.329, C3 1.494, H20 1.082
C3: C2 1.494, O4 1.455, O11 1.377, H21 1.091
O4: C3 1.455, C5 1.337
C5: O4 1.337, O6 1.205, C7 1.506
O6: C5 1.205
C7: C5 1.506, C8 1.508, H22 1.088, H23 1.087
C8: C7 1.508, O9 1.201, O10 1.344
O9: C8 1.201
O10: C8 1.344, H24 0.966
O11: C3 1.377, C12 1.378
C12: O11 1.378, C13 1.391, C17 1.389
C13: C12 1.391, C14 1.385, H25 1.081
C14: C13 1.385, C15 1.393, H26 1.081
C15: C14 1.393, C16 1.387, H27 1.080
C16: C15 1.387, C17 1.394, H28 1.080
C17: C12 1.389, C16 1.394, H29 1.078

Double bonds: C1=C2, C5=O6, C8=O9
Aromatic bonds: C12:C13, C12:C17, C13:C14, C14:C15, C15:C16, C16:C17

SMILES: C=C[C@@H](OC(=O)CC(=O)O)Oc1ccccc1